Reaction enthalpies from bond strengths, calculated (isolated molecules, 298.15 K, bond dissociation enthalpies in kJ/mol, ±2 kJ/mol)

C[Si](C)(C)C1CCC1 + OO -> C[Si](C)(C)C1CCC1O + O
Broken: C-H in C[Si](C)(C)C1CCC1 409, O-O in OO 210
Formed: C-O in C[Si](C)(C)C1CCC1O 403, H-O in O 496
ΔH = 619 - 899 = -280 kJ/mol

CC(=O)CCC(C)C(F)(F)F + OO -> OC(F)(F)F + CC(=O)CCC(C)O
Broken: C-C in CC(=O)CCC(C)C(F)(F)F 420, O-O in OO 210
Formed: C-O in OC(F)(F)F 480, C-O in CC(=O)CCC(C)O 405
ΔH = 630 - 885 = -255 kJ/mol